## Electron affinities of radicals, calculated (isolated molecules, 298.15 K, machine-learned potential, ±2 kJ/mol)

radical,anion,electron affinity (kJ/mol)
[O]Cc1cnccc1F,[O-]Cc1cnccc1F,235